Geometry (calculated, gas phase, Å, at the energy minimum)

COc1ccc(C(C)C)c(S(=O)(=O)C2CCC2)c1, C14H20O3S:

Rotational constants (GHz): 0.450, 0.333, 0.242

38
C14H20O3S
C -0.68 1.70 -0.70
H 1.24 1.90 -3.46
H 2.64 0.38 -2.14
S -0.52 0.40 1.65
O -0.97 2.92 -2.77
H 3.13 -2.58 0.14
C -2.74 -2.56 1.49
H -2.39 -3.58 1.31
C 1.34 0.32 -0.43
O 0.52 0.45 2.63
C 2.51 -1.90 -0.45
C 3.57 0.09 0.66
H 4.10 0.39 -0.25
H -2.89 2.63 -2.04
C -0.27 2.08 -1.96
C -1.89 -1.86 2.58
H -1.88 -1.96 -0.53
H 3.02 -1.71 -1.39
H -0.12 -1.88 1.25
C 0.93 1.60 -2.48
H -2.01 4.02 -1.35
H -2.45 -1.07 3.07
H 1.57 -2.41 -0.68
H 4.22 -0.57 1.23
C 0.13 0.83 0.05
C 2.26 -0.61 0.33
H -2.59 4.07 -3.03
H 1.80 -0.87 1.28
C -2.19 3.43 -2.26
C -1.02 -1.29 1.44
C -2.16 -1.58 0.45
H -1.59 2.05 -0.25
H -3.81 -2.57 1.62
H -2.79 -0.70 0.33
H 3.39 0.99 1.25
H -1.39 -2.47 3.32
O -1.72 1.18 1.85
C 1.71 0.74 -1.72

COc1ccc([C@@H](C)CCO)cc1, C11H16O2:

Rotational constants (GHz): 1.485, 0.412, 0.370

29
C11H16O2
H 0.65 3.61 1.25
H 0.41 -0.32 3.97
H 2.31 -1.38 -1.77
C 0.52 -0.71 2.96
C -0.04 0.27 1.94
O 0.39 -1.74 -3.36
C 0.20 -1.25 -2.10
O -1.28 2.89 1.50
C 1.27 -0.62 -0.04
H -2.06 -0.15 0.16
H -1.66 3.52 0.89
H 1.72 1.51 1.84
H 0.58 1.98 3.09
H 0.17 2.36 0.10
C 0.04 -0.27 0.53
C -1.03 -0.91 -1.56
H -1.46 -2.64 -3.67
H -1.94 -1.01 -2.13
H 1.58 -0.89 2.78
H 0.01 -1.67 2.90
C 1.36 -1.10 -1.34
C 0.66 1.63 2.06
H -0.43 -2.34 -5.09
C -0.77 -1.94 -4.14
H -1.29 -0.99 -4.32
H -1.10 0.43 2.16
C 0.09 2.69 1.14
H 2.18 -0.52 0.53
C -1.09 -0.42 -0.25

COc1ccc([C@@H](CC(=O)c2cnco2)Sc2ccccc2)nc1, C18H16N2O3S:

Rotational constants (GHz): 0.388, 0.135, 0.116

40
C18H16N2O3S
C -1.21 -1.20 -2.25
N 0.36 -1.56 -0.50
C 0.51 2.50 1.01
H 0.58 1.15 -2.10
C -0.54 0.90 4.14
H 0.41 0.69 3.69
C -1.92 1.63 5.54
H 1.29 -2.26 -5.35
C 1.41 -3.21 -4.83
N -0.64 1.56 5.35
C -1.78 0.61 3.67
C 0.94 1.61 -1.19
C 2.28 1.94 -1.06
H 2.09 -2.57 -1.00
H -2.70 -0.58 -0.07
H 0.50 -3.80 -4.93
C 0.83 -2.36 -2.71
C -0.80 -1.07 -0.93
O -2.68 1.09 4.58
O -3.48 -0.17 2.26
S -1.67 1.49 -0.31
C 2.74 2.55 0.11
H 2.97 1.72 -1.86
H -0.26 -0.17 1.70
H -0.19 2.73 1.80
H -1.18 -1.66 1.66
C 1.15 -2.18 -1.36
H 3.79 2.81 0.21
C 1.85 2.84 1.14
H -2.44 2.07 6.38
H 2.25 -3.75 -5.26
H 2.20 3.32 2.04
C -0.39 -1.86 -3.17
O 1.74 -3.01 -3.47
C -1.25 -0.58 1.50
H -0.70 -1.97 -4.19
C 0.05 1.88 -0.15
H -2.15 -0.78 -2.57
C -2.29 -0.04 2.46
C -1.65 -0.32 0.06

COc1ccc([C@@H](CN)NCBr)c(C)c1C(=O)c1cnnnc1O, C15H18BrN5O3:

Rotational constants (GHz): 0.344, 0.103, 0.095

42
C15H18BrN5O3
H -1.17 2.81 -2.20
O -2.81 -1.60 -0.39
C 1.76 -3.80 -0.07
C -0.91 -2.44 2.55
H 0.44 -1.60 3.50
N -1.00 -3.26 3.60
H 2.19 -3.82 -1.07
H -3.38 -3.76 0.78
O 0.56 -3.04 -0.04
Br 3.17 3.57 0.82
C -1.76 -1.70 0.22
H -1.66 2.20 -0.13
C -1.75 -2.56 1.45
H 1.17 2.18 1.42
H 0.14 2.27 -3.25
H 0.89 3.91 1.84
C 1.16 3.20 1.06
C -0.53 -0.98 -0.20
N 0.40 3.36 -0.09
C 1.83 -1.09 -0.72
H 1.48 -4.80 0.23
C 0.73 2.50 -1.22
H 1.06 4.47 -3.09
H -2.43 0.77 0.54
H 2.70 0.78 -1.28
N -1.89 -4.23 3.62
N 0.14 4.35 -2.69
N -2.74 -4.40 2.63
H -0.53 4.71 -3.35
H 2.49 -3.39 0.63
H -2.49 1.04 -1.18
H 2.76 -1.63 -0.82
C 1.79 0.28 -0.99
C 0.62 1.03 -0.88
C -0.57 0.39 -0.48
O 0.02 -1.49 2.64
C -2.67 -3.58 1.57
C -0.11 2.93 -2.42
H 1.78 2.68 -1.49
C -1.86 1.15 -0.31
H 0.33 4.32 -0.40
C 0.66 -1.71 -0.32

COc1ccc([C@@H](COC(F)(F)F)CSCO)c(C)c1, C13H17F3O3S:

Rotational constants (GHz): 0.331, 0.196, 0.131

37
C13H17F3O3S
H -0.89 -0.86 -6.22
C 1.15 -0.50 1.62
H 1.89 2.24 2.18
C 2.61 1.58 2.66
H 1.97 1.51 -0.37
H 2.97 2.07 3.57
H 0.55 -0.47 -5.24
H 0.60 2.60 -0.51
C -1.26 0.05 2.12
H -0.85 0.64 -5.26
O -1.15 -1.14 -4.25
C -0.02 0.30 -2.65
H 1.54 2.20 -1.94
O -1.41 -1.36 2.40
C -0.86 -0.75 -2.98
C -0.11 0.24 1.16
F -2.38 -2.97 3.46
C -0.40 -0.10 -0.29
O 3.64 1.38 1.72
F -2.16 -1.09 4.48
H 4.25 0.74 2.09
H 0.94 -1.56 1.74
H -1.05 0.56 3.06
H -2.19 0.42 1.69
H -2.13 -2.30 -2.23
H 1.94 -0.40 0.88
C -0.54 -0.41 -5.29
S 1.81 0.06 3.21
H 0.47 0.88 -3.42
C 1.13 1.80 -1.01
H 0.10 1.32 1.21
C -1.48 -1.48 -1.96
C -1.24 -1.16 -0.64
C -2.36 -1.66 3.29
C 0.22 0.64 -1.31
H -1.72 -1.74 0.13
F -3.58 -1.27 2.89

COc1ccc(C(F)(F)F)c(S(C)(=O)=O)c1, C9H9F3O3S:

Rotational constants (GHz): 0.653, 0.410, 0.281

25
C9H9F3O3S
H -3.55 -0.86 -0.27
F 3.08 0.10 1.24
C 0.35 2.16 0.46
F 3.31 1.22 -0.59
H 0.41 -2.61 1.43
C -0.90 -0.13 -0.46
H -4.67 0.25 -1.10
C 0.47 -0.13 -0.21
H -1.60 3.07 0.37
C 1.12 1.02 0.26
O 2.58 -1.45 -1.08
C -1.01 2.18 0.22
H 0.82 3.06 0.82
C 1.41 -2.48 1.02
O 0.33 -2.47 -1.32
H -3.22 -0.33 -1.94
S 1.27 -1.70 -0.56
C -1.64 1.03 -0.25
C 2.60 1.13 0.53
H 1.88 -3.44 0.82
F 2.87 2.23 1.24
H 2.03 -1.88 1.67
C -3.63 -0.03 -0.98
H -1.34 -1.04 -0.84
O -2.97 1.12 -0.48